Enthalpies of homolysis (computed, isolated molecules, 298.15 K, ±1.9 kJ/mol)

**CN(C)CC(C)(C)O**

bond,radicals formed,enthalpy of homolysis (kJ/mol)
C-N,[CH3] (methyl radical) + C[N]CC(C)(C)O,318
C-N,C[N]C + [CH2]C(C)(C)O,337
C-C,[CH2]N(C)C + C[C](C)O,326
C-C,C[C](O)CN(C)C + [CH3] (methyl radical),345
C-O,C[C](C)CN(C)C + [OH] (hydroxyl radical),402
C-H,[CH2]N(C)CC(C)(C)O + [H] (hydrogen atom),386
C-H,CN(C)[CH]C(C)(C)O + [H] (hydrogen atom),397
C-H,[CH2]C(C)(O)CN(C)C + [H] (hydrogen atom),431
O-H,CN(C)CC(C)(C)[O] + [H] (hydrogen atom),444

**C=C(O)CC**

bond,radicals formed,enthalpy of homolysis (kJ/mol)
C-O,C=[C]CC + [OH] (hydroxyl radical),458
C-C,C=[C]O + [CH2]C (ethyl radical),424
C-C,[CH2]C(=C)O + [CH3] (methyl radical),326
C-H,[CH]=C(O)CC + [H] (hydrogen atom),475
O-H,C=C([O])CC + [H] (hydrogen atom),357
C-H,C=C(O)[CH]C + [H] (hydrogen atom),369
C-H,[CH2]CC(=C)O + [H] (hydrogen atom),427

**CN=C(CN)OC**

bond,radicals formed,enthalpy of homolysis (kJ/mol)
C-N,[CH3] (methyl radical) + COC(=[N])CN,324
C-C,CN=[C]OC + [CH2]N,355
C-N,[CH2]C(=NC)OC + [NH2] (amino radical),324
C-O,CN=[C]CN + C[O] (methoxy radical),391
C-O,CN=C([O])CN + [CH3] (methyl radical),290
C-H,[CH2]N=C(CN)OC + [H] (hydrogen atom),373
C-H,CN=C([CH]N)OC + [H] (hydrogen atom),335
N-H,CN=C(C[NH])OC + [H] (hydrogen atom),421
C-H,[CH2]OC(CN)=NC + [H] (hydrogen atom),418

**O=CCC(O)=CCF**

bond,radicals formed,enthalpy of homolysis (kJ/mol)
C-C,[CH]=O (formyl radical) + [CH2]C(O)=CCF,295
C-C,[CH2]C=O + O[C]=CCF,398
C-O,O=CC[C]=CCF + [OH] (hydroxyl radical),465
C-C,[CH]=C(O)CC=O + [CH2]F,441
C-F,[CH2]C=C(O)CC=O + [F] (fluorine atom),403
C-H,O=[C]CC(O)=CCF + [H] (hydrogen atom),378
C-H,O=C[CH]C(O)=CCF + [H] (hydrogen atom),316
O-H,[O]C(=CCF)CC=O + [H] (hydrogen atom),355
C-H,O=CCC(O)=[C]CF + [H] (hydrogen atom),473
C-H,O=CCC(O)=C[CH]F + [H] (hydrogen atom),352

**[N-]=[N+]=CC(F)(F)F**

bond,radicals formed,enthalpy of homolysis (kJ/mol)
C-C,[CH]=[N+]=[N-] + F[C](F)F,390
C-F,[N-]=[N+]=C[C](F)F + [F] (fluorine atom),499
C-H,[N-]=[N+]=[C]C(F)(F)F + [H] (hydrogen atom),429

**CCC=CC[N+](=O)[O-]**

bond,radicals formed,enthalpy of homolysis (kJ/mol)
C-C,[CH3] (methyl radical) + [CH2]C=CC[N+](=O)[O-],316
C-C,[CH2]C (ethyl radical) + [CH]=CC[N+](=O)[O-],426
C-C,[CH]=CCC + [CH2][N+](=O)[O-],426
C-H,[CH2]CC=CC[N+](=O)[O-] + [H] (hydrogen atom),426
C-H,C[CH]C=CC[N+](=O)[O-] + [H] (hydrogen atom),355
C-H,CC[C]=CC[N+](=O)[O-] + [H] (hydrogen atom),454
C-H,CCC=[C]C[N+](=O)[O-] + [H] (hydrogen atom),464
C-H,CCC=C[CH][N+](=O)[O-] + [H] (hydrogen atom),349
C-N,[CH2]C=CCC + O=[N+][O-],195

**O=C1OC(O)CC1S**

bond,radicals formed,enthalpy of homolysis (kJ/mol)
C-O,O=C1O[CH]CC1S + [OH] (hydroxyl radical),423
C-S,O=C1[CH]CC(O)O1 + [SH] (sulfanyl radical),285
C-H,O=C1O[C](O)CC1S + [H] (hydrogen atom),410
O-H,[O]C1CC(S)C(=O)O1 + [H] (hydrogen atom),449
C-H,O=C1OC(O)[CH]C1S + [H] (hydrogen atom),421
C-H,O=C1OC(O)C[C]1S + [H] (hydrogen atom),351
S-H,O=C1OC(O)CC1[S] + [H] (hydrogen atom),372